Bond dissociation enthalpies, computed (gas phase, 298.15 K, ±3 kJ/mol)

**CC(=O)CNS(=O)(=O)c1cccc(Cl)c1**

bond,radicals formed,bond dissociation enthalpy (kJ/mol)
C-C,[CH3] + O=[C]CNS(=O)(=O)c1cccc(Cl)c1,366
C-C,C[C]=O + [CH2]NS(=O)(=O)c1cccc(Cl)c1,337
C-N,[CH2]C(C)=O + [NH]S(=O)(=O)c1cccc(Cl)c1,358
N-S,CC(=O)C[NH] + O=[S](=O)c1cccc(Cl)c1,317
C-S,CC(=O)CN[S](=O)=O + Clc1c[c]ccc1,357
C-Cl,CC(=O)CNS(=O)(=O)c1c[c]ccc1 + [Cl],405
C-H,[CH2]C(=O)CNS(=O)(=O)c1cccc(Cl)c1 + [H],405
C-H,CC(=O)[CH]NS(=O)(=O)c1cccc(Cl)c1 + [H],350
N-H,CC(=O)C[N]S(=O)(=O)c1cccc(Cl)c1 + [H],442
C-H,CC(=O)CNS(=O)(=O)c1[c]ccc(Cl)c1 + [H],483
C-H,CC(=O)CNS(=O)(=O)c1c[c]cc(Cl)c1 + [H],475
C-H,CC(=O)CNS(=O)(=O)c1cc[c]c(Cl)c1 + [H],481
C-H,CC(=O)CNS(=O)(=O)c1[c]c(Cl)ccc1 + [H],483

**CC(=O)CNS(=O)(=O)c1cccc(N)c1**

bond,radicals formed,bond dissociation enthalpy (kJ/mol)
C-C,[CH3] + Nc1cccc(S(=O)(=O)NC[C]=O)c1,364
C-C,C[C]=O + [CH2]NS(=O)(=O)c1cccc(N)c1,336
C-N,[CH2]C(C)=O + [NH]S(=O)(=O)c1cccc(N)c1,356
N-S,CC(=O)C[NH] + Nc1cccc([S](=O)=O)c1,314
C-S,CC(=O)CN[S](=O)=O + Nc1c[c]ccc1,362
C-N,CC(=O)CNS(=O)(=O)c1c[c]ccc1 + [NH2],441
C-H,[CH2]C(=O)CNS(=O)(=O)c1cccc(N)c1 + [H],406
C-H,CC(=O)[CH]NS(=O)(=O)c1cccc(N)c1 + [H],348
N-H,CC(=O)C[N]S(=O)(=O)c1cccc(N)c1 + [H],437
C-H,CC(=O)CNS(=O)(=O)c1[c]ccc(N)c1 + [H],484
C-H,CC(=O)CNS(=O)(=O)c1c[c]cc(N)c1 + [H],473
C-H,CC(=O)CNS(=O)(=O)c1cc[c]c(N)c1 + [H],475
N-H,CC(=O)CNS(=O)(=O)c1cccc([NH])c1 + [H],386
C-H,CC(=O)CNS(=O)(=O)c1[c]c(N)ccc1 + [H],479